**Electron affinities of radicals, calculated (gas phase, 298.15 K, from a machine-learned potential, ±2 kJ/mol)**

radical: anion | electron affinity (kJ/mol)
- [CH2]S(=O)(=O)c1cccc(F)c1: [CH2-]S(=O)(=O)c1cccc(F)c1 | 245.1
- Cc1ccc(CC(CN)C[O])cc1: Cc1ccc(CC(CN)C[O-])cc1 | 223.4
- CC(C)C([O])=CC(=O)Cc1ccc(F)cc1: CC(C)C([O-])=CC(=O)Cc1ccc(F)cc1 | 301.2
- CC(C)C(O)=CC(=O)[CH]c1ccc(F)cc1: CC(C)C(O)=CC(=O)[CH-]c1ccc(F)cc1 | 234.8